Bond strengths of CC(=O)OC1CCN=N1, computed (isolated molecules, 298.15 K, some bonds left out, from a machine-learned potential, ±0.5 kcal/mol)

| bond | radicals formed | bond dissociation enthalpy (kcal/mol) |
| --- | --- | --- |
| C-H | CC(=O)OC1[CH]CN=N1 + hydrogen atom, [H] | 99.5 |
| C-H | [CH2]C(=O)OC1CCN=N1 + hydrogen atom, [H] | 98.5 |
| C-C | methyl radical, [CH3] + O=[C]OC1CCN=N1 | 95.3 |
| C-H | CC(=O)OC1C[CH]N=N1 + hydrogen atom, [H] | 86.7 |
| C-H | CC(=O)O[C]1CCN=N1 + hydrogen atom, [H] | 85.1 |
| C-O | CC([O])=O + [CH]1CCN=N1 | 75.1 |